Tautomers, computed (gas phase, 298.15 K, from a machine-learned potential, ±1.4 kJ/mol):

tautomer A	tautomer B	ΔH (A to B) (kJ/mol)	ΔG (A to B) (kJ/mol)	B at equilibrium (%)
CC=CC(=O)C(=O)O	C=CCC(=O)C(=O)O	22.6	22.6	<1
C=CC=C(O)C(=O)O	C=CCC(=O)C(=O)O	9.6	7.0	6
C=NOC(O)=CC(C)C	C=NOC(=O)CC(C)C	-91.2	-91.2	>99
N=C1C=CC(C=O)N=C1	Nc1ccc(C=O)nc1	-130.4	-128.5	>99
N=C1C=CC(=CO)N=C1	Nc1ccc(C=O)nc1	-87.6	-89.4	>99
N=C1CC(N)=NS1	Nc1cc(N)sn1	-40.5	-39.7	>99
N=c1cc(N)[nH]s1	Nc1cc(N)sn1	-73.0	-73.7	>99
N=C1CC(=N)SN1	Nc1cc(N)sn1	-86.2	-85.6	>99
N=c1cc(N)s[nH]1	Nc1cc(N)sn1	-76.8	-76.6	>99
OC=CSCCO	O=CCSCCO	-21.4	-17.2	>99
CC1=CSCC1=S	Cc1cscc1S	-30.8	-32.2	>99